Enthalpies of isomers, computed (gas phase, 298.15 K):

C11H18FN2O4P (±0.3 kcal/mol)

isomer: relative enthalpy (kcal/mol)
- CP(C)CC(=O)N[C@H]1O[C@H](C(=O)CF)C[C@H]1/C=N\O: 2.6
- CP(C)CC(=O)N[C@H]1O[C@H](C(=O)CF)C[C@H]1/C=N/O: 1.7
- CP(C)CC(=O)N[C@H]1O[C@H](C(=O)CF)C[C@@H]1/C=N\O: 0.6
- CP(C)CC(=O)N[C@H]1O[C@@H](C(=O)CF)C[C@H]1/C=N/O: 0.0

C3H10FNOSi (±0.3 kcal/mol)

- N[C@](O)([SiH3])CCF: 20.1
- N[C@](O)(CF)C[SiH3]: 11.8
- NCCO[SiH2]CF: 0.0

C18H32N4O2 (±1 kcal/mol)

- CC[C@]1(/C=N\O)CCC[C@H]2[C@H](C(=O)N[C@H]3C[C@H]3N)CN(C)C[C@@]21C: 71.7
- CO[C@H]1CCOC[C@@H]2CCNC[C@]21[C@@H](C)CCCCc1cnn[nH]1: 68.4
- O=C(O[C@H]1C[C@@H]2CNCCC[C@H]2CN1)[C@]12CCCC[C@@H]1NCNC2: 17.7
- O=C(NC1C[C@H]2CCCC[C@@H]2C1)N[C@@H]1CCN[C@H]1O[C@H]1CCCN1: 4.6
- CC(C)(C)[C@H]1C[C@H](C(=O)N[C@H]2C[C@@H](C(=O)N3CCCC3)CN2)CN1: 0.0